Calculated positions (Å) and forces (eV/Å, ±0.009), distorted molecules. Atoms in the order of the SMILES, hydrogens last

## O=C1[C@H](S)CC[C@H]1c1ccc(C(F)(F)F)cc1

Energy above the relaxed shape: 1.672 eV

atom x y z Fx Fy Fz
O1 1.187 -1.309 -2.041 -2.609 -0.472 1.259
C2 0.184 -1.686 -1.396 3.723 1.603 -0.665
C3 -0.120 -3.106 -1.189 -4.052 -0.316 -2.063
S4 -0.068 -4.099 -2.719 -0.984 -0.283 0.598
C5 -1.535 -3.089 -0.550 -1.023 0.885 -0.505
C6 -1.534 -1.751 0.293 1.526 -2.537 1.021
C7 -0.727 -0.813 -0.539 -2.861 0.300 -4.131
C8 -0.176 0.413 -0.006 0.261 1.405 1.762
C9 -0.278 0.658 1.397 1.846 1.882 -2.351
C10 0.309 1.814 1.884 -1.032 -0.024 1.860
C11 0.873 2.797 1.050 0.187 -0.984 5.116
C12 1.416 3.970 1.763 0.313 3.786 -5.708
F13 0.512 5.001 1.612 0.149 -0.499 0.414
F14 2.551 4.507 1.052 -1.371 -1.236 1.087
F15 1.730 3.911 2.960 0.823 -0.876 3.500
C16 1.001 2.559 -0.221 -0.635 -1.335 -5.126
C17 0.416 1.386 -0.794 0.837 0.235 -0.388
H18 0.511 -3.525 -0.531 2.544 -1.200 2.367
H19 1.021 -3.534 -3.139 1.056 0.482 -0.475
H20 -1.844 -3.969 0.045 0.496 0.445 -0.345
H21 -2.306 -2.952 -1.361 0.741 -0.269 0.621
H22 -2.537 -1.493 0.598 -0.009 0.469 0.010
H23 -0.896 -1.984 1.183 -0.811 0.153 -0.211
H24 -1.520 -0.481 -1.393 1.545 -0.505 1.385
H25 -0.684 -0.047 2.022 -0.921 -1.344 1.399
H26 0.248 2.000 2.993 0.168 -0.159 -1.341
H27 1.447 3.246 -0.921 0.215 0.193 0.159
H28 0.533 1.203 -1.876 -0.124 0.201 0.750

## O=C(O)CC/C=C/Cl

Energy above the relaxed shape: 0.608 eV

atom x y z Fx Fy Fz
O1 1.524 0.411 -1.252 -0.206 0.458 0.356
C2 0.351 0.540 -1.530 2.085 -1.271 0.056
O3 -0.064 0.227 -2.747 -2.568 0.530 -0.156
C4 -0.708 0.938 -0.576 -2.015 -0.631 -1.324
C5 -0.317 0.728 0.856 0.711 -2.105 -0.181
C6 -0.389 -0.760 1.307 3.078 1.789 -0.564
C7 0.808 -1.372 1.558 -2.496 -0.542 -0.598
Cl8 0.723 -3.088 1.916 0.460 0.320 0.124
H9 0.641 0.009 -3.326 1.321 -0.258 -0.390
H10 -0.899 1.996 -0.818 -0.197 -0.263 0.307
H11 -1.682 0.337 -0.857 1.801 1.251 0.565
H12 0.626 1.185 1.112 0.486 -0.149 -0.250
H13 -1.006 1.229 1.417 -1.987 1.427 1.638
H14 -1.373 -1.188 1.335 0.020 -0.538 0.215
H15 1.807 -0.968 1.394 -0.494 -0.019 0.205

## C[S@](=O)C(=O)CCC(=O)C1CCC1

Energy above the relaxed shape: 8.451 eV

atom x y z Fx Fy Fz
C1 2.637 -2.087 -1.118 4.489 0.229 -5.839
S2 3.447 -1.938 0.402 -1.591 1.682 1.916
O3 3.089 -3.014 1.365 0.269 -0.154 -0.771
C4 2.019 -0.598 0.726 2.977 2.114 0.635
O5 2.057 0.522 0.315 0.706 0.714 -2.057
C6 1.131 -0.850 1.790 2.526 -3.642 6.625
C7 0.002 -0.037 1.911 -5.728 0.804 -3.408
C8 -0.719 -0.300 0.333 -6.000 23.367 17.626
O9 -0.533 -1.156 -0.182 5.650 -23.286 -15.215
C10 -1.822 0.702 0.195 6.022 1.823 -12.025
C11 -2.600 0.624 -1.345 1.691 3.918 4.037
C12 -2.281 2.233 -1.587 -5.483 -2.967 3.426
C13 -1.265 2.155 -0.441 0.706 1.224 0.164
H14 2.781 -1.028 -1.841 -0.389 -2.957 2.500
H15 3.265 -2.922 -1.739 -1.436 1.860 1.252
H16 1.669 -2.407 -1.134 -2.703 -0.575 0.391
H17 1.712 -0.634 2.983 -0.685 -1.102 -3.606
H18 0.993 -1.934 1.746 -0.623 -0.001 0.772
H19 -0.967 -0.323 2.427 1.719 -0.356 0.221
H20 0.036 1.020 1.970 0.883 0.896 0.293
H21 -2.463 0.823 0.838 -6.063 1.150 7.288
H22 -3.548 0.262 -1.222 -2.545 -0.591 -0.196
H23 -1.988 -0.032 -1.791 2.018 -2.100 -2.478
H24 -2.321 2.421 -2.627 1.243 0.890 -0.829
H25 -3.333 2.737 -1.112 2.800 -1.020 -1.413
H26 -1.399 3.058 0.231 0.495 -1.189 -0.492
H27 -0.225 2.219 -0.901 -0.950 -0.729 1.183

## CP(C)/N=C\C=C/c1cccs1

Energy above the relaxed shape: 11.987 eV

atom x y z Fx Fy Fz
C1 1.540 -3.404 -2.479 0.689 1.263 -1.620
P2 1.747 -2.228 -1.072 2.803 2.056 -2.869
C3 0.991 -2.912 0.323 -3.261 0.432 -1.039
N4 0.724 -0.982 -1.625 0.038 -0.926 0.896
C5 0.488 0.025 -0.809 -17.088 -12.539 -29.448
C6 0.987 0.550 -0.006 14.251 16.356 28.702
C7 0.519 1.385 1.047 -4.011 1.568 -3.623
C8 -0.916 2.278 1.055 6.527 -12.735 -10.320
C9 -0.909 2.910 2.066 -5.750 11.279 7.706
C10 -2.307 3.623 1.755 2.223 -4.148 -1.112
C11 -3.103 3.060 0.854 -1.994 -1.088 -2.720
S12 -2.282 1.808 -0.136 1.633 2.004 3.112
H13 2.260 -4.198 -2.465 -0.444 -1.503 1.363
H14 0.424 -3.589 -2.468 1.448 -0.475 -1.034
H15 2.143 -3.088 -3.516 -2.569 0.592 2.285
H16 0.991 -2.169 1.092 0.014 0.011 0.680
H17 -0.042 -3.175 -0.015 0.467 0.018 0.861
H18 1.541 -3.763 0.476 1.138 -2.141 1.225
H19 -0.305 0.826 -1.578 1.258 -1.807 2.374
H20 1.927 0.289 0.390 1.856 -1.182 -0.150
H21 1.024 1.804 1.877 1.347 -0.334 0.413
H22 -0.346 3.563 2.799 -0.018 -1.961 -1.064
H23 -2.695 4.262 2.341 -2.444 4.884 4.296
H24 -4.185 3.215 0.503 1.886 0.376 1.088

## CC#C[C@H](N)CC#N

Energy above the relaxed shape: 0.704 eV

atom x y z Fx Fy Fz
C1 -2.034 -2.221 -0.509 0.868 -0.052 2.497
C2 -0.965 -1.204 -0.569 -2.016 -1.929 0.211
C3 -0.090 -0.404 -0.566 1.385 1.887 -0.185
C4 0.981 0.629 -0.493 -3.482 0.309 -1.592
N5 2.079 0.200 0.179 3.509 -1.903 2.484
C6 0.456 1.882 0.145 -0.599 3.927 0.017
C7 0.113 1.738 1.557 1.334 0.307 -4.405
N8 -0.161 1.549 2.626 -1.144 -0.694 4.569
H9 -2.043 -2.736 0.532 0.107 0.867 -1.762
H10 -2.995 -1.780 -0.644 -0.660 0.353 -0.154
H11 -1.876 -2.961 -1.247 0.103 -0.822 -0.738
H12 1.240 0.904 -1.514 0.175 -0.027 -0.082
H13 2.466 -0.590 -0.329 0.222 0.110 0.333
H14 1.892 -0.146 1.153 -0.015 0.582 -1.387
H15 1.230 2.752 0.072 -1.024 -1.720 0.147
H16 -0.482 2.374 -0.295 1.235 -1.194 0.048

## C/C(=C\c1ccc(C#N)cc1)[N+](=O)[O-]

Energy above the relaxed shape: 0.289 eV

atom x y z Fx Fy Fz
C1 -0.092 -1.582 -2.212 2.386 4.190 0.846
C2 -1.011 -1.673 -1.088 -0.724 -0.700 0.241
C3 -1.138 -0.993 0.055 0.138 0.090 -0.088
C4 -0.262 0.089 0.518 0.027 -0.027 -0.015
C5 -0.840 1.191 1.155 -0.032 0.015 0.021
C6 -0.058 2.243 1.604 -0.017 0.017 0.007
C7 1.327 2.192 1.440 0.021 -0.015 -0.005
C8 2.143 3.275 1.907 -0.005 0.006 0.002
N9 2.798 4.153 2.282 0.001 -0.009 -0.003
C10 1.921 1.082 0.836 0.021 0.033 0.013
C11 1.129 0.041 0.379 -0.030 -0.026 -0.017
N12 -2.006 -2.745 -1.320 -0.345 -0.144 0.261
O13 -2.891 -2.927 -0.497 -0.058 -0.031 -0.002
O14 -1.865 -3.400 -2.344 -0.055 -0.036 0.048
H15 -0.563 -1.470 -3.151 -0.652 -0.280 -0.872
H16 0.678 -2.308 -2.242 0.442 -1.016 -0.060
H17 0.496 -0.553 -2.065 -1.140 -2.043 -0.313
H18 -1.984 -1.246 0.681 0.008 -0.018 -0.053
H19 -1.913 1.226 1.289 0.019 -0.003 -0.004
H20 -0.509 3.099 2.085 0.001 -0.008 -0.005
H21 2.995 1.040 0.735 -0.003 0.000 -0.001
H22 1.595 -0.828 -0.061 -0.003 0.006 -0.004

## CC#C[C@H](O)CC(=O)CSC

Energy above the relaxed shape: 0.242 eV

atom x y z Fx Fy Fz
C1 -2.041 1.435 2.129 0.018 0.009 -0.022
C2 -1.427 1.451 0.805 -0.013 0.001 0.038
C3 -0.927 1.465 -0.293 0.001 -0.007 -0.014
C4 -0.277 1.459 -1.613 -0.018 -0.045 0.020
O5 -1.128 0.997 -2.641 0.000 0.020 0.004
C6 1.026 0.657 -1.557 0.190 -0.096 0.079
C7 0.806 -0.801 -1.228 0.238 -1.074 0.209
O8 -0.242 -1.371 -1.464 -0.240 0.178 -0.091
C9 1.922 -1.621 -0.560 1.094 5.775 0.324
S10 1.932 -1.103 1.209 -0.091 -0.436 -0.511
C11 0.326 -1.770 1.680 -0.038 0.070 0.124
H12 -2.125 2.444 2.528 -0.002 0.002 -0.002
H13 -1.444 0.844 2.822 -0.001 -0.007 0.004
H14 -3.039 1.003 2.083 -0.009 -0.007 0.001
H15 -0.030 2.487 -1.878 0.015 -0.004 -0.002
H16 -1.297 0.068 -2.441 0.003 -0.011 0.001
H17 1.505 0.697 -2.540 -0.014 -0.011 0.023
H18 1.709 1.092 -0.828 0.015 0.020 0.002
H19 1.808 -2.607 -0.679 -0.441 -3.623 -0.440
H20 2.901 -1.215 -0.931 -0.695 -0.719 0.242
H21 0.249 -1.639 2.757 -0.032 -0.015 -0.003
H22 -0.483 -1.232 1.189 0.013 -0.013 0.001
H23 0.269 -2.829 1.443 0.008 -0.005 0.014

## CS[C@H](NC1CC1)C(=O)O

Energy above the relaxed shape: 1.260 eV

atom x y z Fx Fy Fz
C1 -2.658 -0.130 0.101 0.794 -0.197 1.170
S2 -1.419 0.081 1.494 -2.081 0.770 0.151
C3 0.016 -0.675 0.807 1.352 -1.157 -0.558
N4 0.448 -0.224 -0.484 3.565 2.500 5.685
C5 0.637 1.163 -0.463 2.520 2.341 -2.161
C6 1.964 1.770 0.032 -2.597 -0.093 -3.337
C7 1.715 1.697 -1.532 -3.397 3.863 4.345
C8 -0.227 -2.155 0.638 1.726 1.796 4.357
O9 -0.655 -2.653 -0.317 -1.338 -1.926 -2.789
O10 0.114 -2.794 1.814 -0.856 -1.119 -1.507
H11 -2.307 0.392 -0.768 0.130 0.152 -0.408
H12 -3.626 0.255 0.406 0.172 0.167 0.266
H13 -2.746 -1.190 -0.061 -0.079 -0.290 -0.351
H14 0.819 -0.511 1.577 -0.771 -0.120 -0.761
H15 -0.003 -0.575 -1.193 -3.164 -2.214 -4.586
H16 -0.205 1.813 -0.311 -0.388 0.109 0.000
H17 1.984 2.711 0.510 -0.289 0.832 0.233
H18 2.661 1.117 0.350 2.165 -2.148 1.139
H19 2.138 0.973 -2.066 1.866 -2.667 -1.905
H20 1.484 2.677 -2.027 0.262 -1.274 0.499
H21 -0.166 -3.722 1.631 0.407 0.675 0.516